## Heats of reaction (computed, gas phase, 298.15 K, ±0.6 kcal/mol)

{"reaction": "CN=NCB(O)O + ClCl = OB(O)CN=NCCl + Cl", "reaction_enthalpy_kcal_per_mol": -27.0}
{"reaction": "CN=NCB(O)O + ClCl = CN=NC(Cl)B(O)O + Cl", "reaction_enthalpy_kcal_per_mol": -26.1}